Conformers, calculated (gas phase, atoms numbered as in the SMILES, hydrogens last, from a machine-learned potential, ±0.4 kJ/mol)

S[C@H]1CC[C@H]2CCCC[C@H]2[C@H]1Cl

conformer,shape,relative energy (kJ/mol)
1,H13-S1-C2-C3 68°; S1 on C2 axial; C6 on C5 equatorial; C9 on C10 axial; Cl12 on C11 equatorial; C4 on C5 axial; C11 on C10 equatorial,0.00
2,H13-S1-C2-C3 -176°,14.84
3,H13-S1-C2-C3 -64°,20.38
4,H13-S1-C2-C3 67°,20.41
5,H13-S1-C2-C3 -49°,22.46

S[C@H]1CC[C@H]2CCCC[C@@H]2[C@H]1Cl

conformer,shape,relative energy (kJ/mol)
1,H13-S1-C2-C3 177°,0.00
2,H13-S1-C2-C3 -68°,0.97
3,H13-S1-C2-C3 77°,4.62
4,H13-S1-C2-C3 36°,7.06
5,H13-S1-C2-C3 -58°,7.64

S[C@H]1CC[C@@H]2CCCC[C@H]2[C@H]1Cl

conformer,shape,relative energy (kJ/mol)
1,H13-S1-C2-C3 -68°; S1 on C2 equatorial; C6 on C5 equatorial; C9 on C10 equatorial; Cl12 on C11 axial; C4 on C5 equatorial; C11 on C10 equatorial,0.00
2,H13-S1-C2-C3 78°; S1 on C2 equatorial; C6 on C5 equatorial; C9 on C10 equatorial; Cl12 on C11 axial; C4 on C5 equatorial; C11 on C10 equatorial,6.02
3,H13-S1-C2-C3 179°; S1 on C2 equatorial; C6 on C5 equatorial; C9 on C10 equatorial; Cl12 on C11 axial; C4 on C5 equatorial; C11 on C10 equatorial,8.21
4,H13-S1-C2-C3 -66°,27.72

S[C@H]1CC[C@@H]2CCCC[C@H]2[C@@H]1Cl

conformer,shape,relative energy (kJ/mol)
1,H13-S1-C2-C3 -179°,0.00
2,H13-S1-C2-C3 169°,2.44
3,H13-S1-C2-C3 59°,5.32
4,H13-S1-C2-C3 33°,6.00
5,H13-S1-C2-C3 167°,27.36

S[C@H]1CC[C@H]2CCS[C@H]21

conformer,shape,relative energy (kJ/mol)
1,H10-S1-C2-C3 -63°,0.00
2,H10-S1-C2-C3 -61°,5.42
3,H10-S1-C2-C3 91°,7.27
4,H10-S1-C2-C3 50°,11.63

S[C@H]1CC[C@H]2CNC[C@@H]2C1

conformer,shape,relative energy (kJ/mol)
1,H11-S1-C2-C3 63°; S1 on C2 axial; C6 on C5 equatorial; C8 on C9 equatorial,0.00
2,H11-S1-C2-C3 175°; S1 on C2 axial; C6 on C5 equatorial; C8 on C9 equatorial,0.21
3,H11-S1-C2-C3 -60°; S1 on C2 axial; C6 on C5 equatorial; C8 on C9 equatorial,0.46
4,H11-S1-C2-C3 64°,20.09
5,H11-S1-C2-C3 -63°,20.40